# Computed bond dissociation enthalpies (isolated molecules, 298.15 K, ±0.5 kcal/mol)

## CSc1nccc([N+](=O)[O-])n1

bond: radicals formed | bond dissociation enthalpy (kcal/mol)
- C-N: CSc1n[c]ccn1 + O=[N+][O-] | 64.0
- C-S: [CH3] + O=[N+]([O-])c1ccnc([S])n1 | 78.7
- C-S: C[S] + O=[N+]([O-])c1ccn[c]n1 | 88.9
- C-H: [CH2]Sc1nccc([N+](=O)[O-])n1 + [H] | 95.6
- C-H: CSc1n[c]cc([N+](=O)[O-])n1 + [H] | 107.9
- C-H: CSc1nc[c]c([N+](=O)[O-])n1 + [H] | 117.5

## Cc1nccc(-c2ccccc2)n1

- C-H: [CH2]c1nccc(-c2ccccc2)n1 + [H] | 92.6
- C-C: [CH3] + [c]1nccc(-c2ccccc2)n1 | 102.3
- C-H: Cc1n[c]cc(-c2ccccc2)n1 + [H] | 106.5
- C-H: Cc1nccc(-c2c[c]ccc2)n1 + [H] | 112.7
- C-H: Cc1nccc(-c2cc[c]cc2)n1 + [H] | 112.9
- C-H: Cc1nc[c]c(-c2ccccc2)n1 + [H] | 113.1
- C-C: Cc1n[c]ccn1 + [c]1ccccc1 | 113.7
- C-H: Cc1nccc(-c2[c]cccc2)n1 + [H] | 114.3